**Calculated enthalpies of isomers (isolated molecules, 298.15 K)**

C9H17F2NO (±0.6 kcal/mol)

isomer: enthalpy above the lowest of these (kcal/mol)
C[C@@H]1C[C@H](CCO)CCN1C(F)F: 0.0
ON[C@@H]1CCCCCC[C@H]1C(F)F: 38.3

C9H16O2S (±0.2 kcal/mol)

CS[C@@H]1CCCO[C@H]2COC[C@H]21: 0.0
CS[C@@H]1CCCO[C@@H]2COC[C@@H]21: 2.9
CS[C@@H]1CCCO[C@@H]2COC[C@H]21: 3.0
CS[C@@H]1CCCO[C@H]2COC[C@@H]21: 3.9

C10H13ClO (±0.2 kcal/mol)

C=C/C=C(/C(=O)CCl)C1CCC1: 0.0
C=C/C=C(\C(=O)CCl)C1CCC1: 0.7

C14H21NO5S3 (±0.3 kcal/mol)

COC(=O)c1coc(S(C)(=O)=O)c1S[C@@]1(N)CC[C@@H](C(C)C)S1: 0.0
COC(=O)c1coc(S(C)(=O)=O)c1S[C@@]1(N)CC[C@H](C(C)C)S1: 1.0

C7H10FN3O (±0.2 kcal/mol)

CC(C)(/C=N/O)c1c[nH]c(F)n1: 0.0
CC(C)(/C=N\O)c1c[nH]c(F)n1: 2.6

C8H10O3 (±0.2 kcal/mol)

C#C[C@@H](C[C@H]1CO1)OC(C)=O: 0.0
C#C[C@@H](C[C@@H]1CO1)OC(C)=O: 0.0